Reaction enthalpies from bond strengths (computed, isolated molecules, 298.15 K, bond dissociation enthalpies in kJ/mol, machine-learned potential, ±2 kJ/mol)

COC(=O)c1ccc(C(C)=O)nn1 + Br -> COC(=O)c1ccc(Br)nn1 + CC=O: ΔH 64.8 kJ/mol
  broken: C-C in COC(=O)c1ccc(C(C)=O)nn1 398.6, Br-H in Br 364.7
  formed: C-Br in COC(=O)c1ccc(Br)nn1 325.6, C-H in CC=O 372.9

CC(=O)NCNC(=O)CCl + CCl -> CC(=O)N(C)CNC(=O)CCl + Cl: ΔH -3.8 kJ/mol
  broken: N-H in CC(=O)NCNC(=O)CCl 461.6, C-Cl in CCl 349.7
  formed: N-C in CC(=O)N(C)CNC(=O)CCl 384.0, H-Cl in Cl 431.1

CN(Cc1ccc(C#N)cc1)C(=O)CCC(=O)O + [H][H] -> C + N#Cc1ccc(CNC(=O)CCC(=O)O)cc1: ΔH -83.4 kJ/mol
  broken: C-N in CN(Cc1ccc(C#N)cc1)C(=O)CCC(=O)O 372.7, H-H in [H][H] 435.4
  formed: C-H in C 438.0, N-H in N#Cc1ccc(CNC(=O)CCC(=O)O)cc1 453.5